Conformers of O=C(O[C@H]1CC[C@@H]2CCCC[C@@H]2C1)c1ccccc1, computed (gas phase, atoms numbered as in the SMILES, hydrogens last, from a machine-learned potential, ±0.1 kcal/mol)

conformer: shape | ΔE (kcal/mol)
1: O1-C2-O3-C4 0°; C2-O3-C4-C5 156°; O1-C2-C14-C15 -179°; O3 on C4 equatorial; C8 on C7 equatorial; C11 on C12 axial; C6 on C7 axial; C13 on C12 equatorial | 0.00
2: O1-C2-O3-C4 0°; C2-O3-C4-C5 115°; O1-C2-C14-C15 -178°; O3 on C4 equatorial; C8 on C7 equatorial; C11 on C12 axial; C6 on C7 axial; C13 on C12 equatorial | 0.76
3: O1-C2-O3-C4 -1°; C2-O3-C4-C5 158°; O1-C2-C14-C15 180° | 5.68